Computed conformers of C[N@@]1[C@@H]2CCCCC[C@@H]21 (gas phase, atoms numbered as in the SMILES, hydrogens last, ±0.004 eV)

conformer	shape	energy above the lowest (eV)
1	differs in other angles	0.000
2	differs in other angles	0.009
3	differs in other angles	0.102
4	differs in other angles	0.199